Relaxed molecules, computed positions (pm). Atoms in no particular order

Positions:
H1 -27.1 -166.7 95.5
C2 19.9 -70.0 76.1
H3 -144.7 -165.4 -185.4
O4 283.1 28.5 253.1
Si5 -75.6 31.7 -52.0
C6 -91.2 -72.5 -205.7
C7 223.5 -222.3 51.0
H8 6.7 -98.7 -246.0
C9 19.6 188.5 -85.3
H10 -145.8 -19.0 -283.5
H11 116.3 168.9 -131.8
C12 189.9 -9.9 188.5
C13 173.8 -86.0 53.4
N14 260.0 -332.0 49.2
H15 -0.7 47.2 270.9
H16 37.3 244.4 6.7
H17 -303.1 128.0 -50.3
H18 -234.1 130.6 111.4
H19 214.5 -29.1 -30.0
C20 -242.8 70.9 20.5
H21 -36.6 252.9 -153.0
H22 -297.9 -20.0 45.1
N23 54.9 -0.1 201.6

Bonds of each atom but hydrogen, with their lengths:
C2: H1 109.3, Si5 189.4, C13 156.4, N23 147.9
O4: C12 119.7
Si5: C2 189.4, C6 186.3, C9 186.4, C20 186.4
C6: H3 109.1, Si5 186.3, H8 109.1, H10 109.1
C7: C13 145.1, N14 115.6
C9: Si5 186.4, H11 109.1, H16 109.1, H21 109.0
C12: O4 119.7, C13 155.9, N23 136.0
C13: C2 156.4, C7 145.1, C12 155.9, H19 108.9
N14: C7 115.6
C20: Si5 186.4, H17 109.1, H18 109.1, H22 109.1
N23: C2 147.9, C12 136.0, H15 100.7

Double bond: O4=C12
Triple bond: C7#N14

SMILES: C[Si](C)(C)[C@@H]1NC(=O)[C@H]1C#N

Atoms in the order of the SMILES: C6, Si5, C9, C20, C2, N23, C12, O4, C13, C7, N14

Positions:
F1 -320.5 -145.4 49.1
H2 47.9 -24.9 190.6
H3 59.5 -127.1 -158.8
C4 8.2 -89.7 -70.9
H5 254.4 216.1 -14.5
C6 62.6 33.2 -11.7
C7 -100.0 -156.5 -28.9
H8 -167.4 -176.7 174.1
O9 173.9 247.6 -56.3
C10 107.1 136.8 -111.9
C11 74.1 52.7 120.1
H12 -180.9 -12.4 108.3
H13 -130.1 -246.2 -81.6
C14 -188.7 -118.2 84.4
H15 111.9 146.0 159.3
H16 19.7 177.0 -163.2
H17 168.6 87.5 -188.1

Bonds of each atom but hydrogen, with their lengths:
F1: C14 139.1
C4: H3 108.4, C6 146.9, C7 133.9
C6: C4 146.9, C10 150.8, C11 133.7
C7: C4 133.9, H13 108.3, C14 148.9
O9: H5 96.0, C10 140.8
C10: C6 150.8, O9 140.8, H16 109.0, H17 109.6
C11: H2 108.1, C6 133.7, H15 108.0
C14: F1 139.1, C7 148.9, H8 109.2, H12 108.7

Double bonds: C4=C7, C6=C11

SMILES: C=C(/C=C\CF)CO

Atoms in the order of the SMILES: C11, C6, C4, C7, C14, F1, C10, O9

Positions:
N1 -82.5 72.0 -171.6
O2 -203.7 109.1 -111.6
H3 -43.9 -243.2 235.1
H4 174.1 -84.8 -88.2
C5 -11.0 59.2 64.9
H6 133.1 -10.3 -245.8
C7 -0.4 -150.7 200.2
H8 -166.1 -96.5 83.6
H9 -79.0 141.5 86.5
Br10 276.1 139.7 -107.5
H11 -259.9 124.6 -187.8
H12 98.8 -125.6 235.5
H13 85.2 80.3 111.5
C14 138.4 4.5 -138.6
C15 7.9 49.7 -83.8
C16 -66.9 -69.8 117.8

Bonds of each atom but hydrogen, with their lengths:
N1: O2 140.2, C15 128.0
O2: N1 140.2, H11 95.9
C5: H9 108.9, H13 109.0, C15 150.2, C16 150.2
C7: H3 108.0, H12 108.2, C16 133.3
Br10: C14 195.5
C14: H4 108.6, H6 108.3, Br10 195.5, C15 148.6
C15: N1 128.0, C5 150.2, C14 148.6
C16: C5 150.2, C7 133.3, H8 108.3

Double bonds: N1=C15, C7=C16

SMILES: C=CC/C(CBr)=N\O

Atoms in the order of the SMILES: C7, C16, C5, C15, C14, Br10, N1, O2

Positions:
C1 133.4 -77.7 -84.8
H2 -138.2 110.1 189.7
H3 199.4 -118.6 -9.6
H4 -105.1 68.4 -351.3
C5 -19.5 -109.9 -267.8
H6 -305.7 -28.6 295.8
N7 63.8 67.5 200.5
H8 273.7 106.5 43.9
H9 80.9 -269.8 -165.6
C10 -227.9 -91.1 337.6
N11 -144.9 -268.3 -430.1
C12 29.0 112.2 -189.2
C13 -99.0 -65.9 312.5
H14 -19.7 -127.3 353.1
C15 90.4 181.4 121.5
H16 208.0 247.9 -41.6
O17 46.2 291.1 146.3
C18 -58.9 45.6 228.7
C19 -88.8 -197.5 -357.7
C20 66.7 -162.8 -171.6
C21 -38.4 28.1 -276.5
H22 14.3 219.2 -195.7
H23 -258.4 -173.8 399.8
C24 115.5 60.4 -92.8
C25 183.0 152.9 5.1

Bonds of each atom but hydrogen, with their lengths:
C1: H3 108.1, C20 138.7, C24 139.5
C5: C19 143.4, C20 139.6, C21 139.6
N7: C15 141.1, C18 127.8
C10: H6 108.2, C13 133.7, H23 107.9
N11: C19 115.8
C12: C21 138.7, H22 108.2, C24 139.5
C13: C10 133.7, H14 108.2, C18 145.1
C15: N7 141.1, O17 120.8, C25 151.4
O17: C15 120.8
C18: H2 109.4, N7 127.8, C13 145.1
C19: C5 143.4, N11 115.8
C20: C1 138.7, C5 139.6, H9 108.1
C21: H4 108.0, C5 139.6, C12 138.7
C24: C1 139.5, C12 139.5, C25 150.7
C25: H8 109.0, C15 151.4, H16 108.8, C24 150.7

Double bonds: N7=C18, C10=C13, C15=O17
Triple bond: N11#C19
Aromatic bonds: C1:C20, C1:C24, C5:C20, C5:C21, C12:C21, C12:C24

SMILES: C=C/C=N/C(=O)Cc1ccc(C#N)cc1

Atoms in the order of the SMILES: C10, C13, C18, N7, C15, O17, C25, C24, C12, C21, C5, C19, N11, C20, C1

Positions:
C1 60.6 -27.5 301.6
O2 119.4 29.7 95.9
O3 -105.9 73.8 -187.9
H4 -126.1 116.1 9.2
C5 75.1 54.6 -31.4
C6 -74.8 43.3 -52.9
S7 224.0 -27.1 359.8
O8 154.8 84.1 -114.5
H9 -110.3 -55.4 -24.2
F10 -227.1 -106.2 -235.7
H11 -14.4 -52.8 375.3
C12 -119.8 -32.8 -268.3
F13 -134.9 10.2 -391.7
H14 279.9 7.9 243.4
N15 14.3 -2.6 185.0
F16 -15.0 -115.2 -263.4

Bonds of each atom but hydrogen, with their lengths:
C1: S7 173.5, H11 108.2, N15 127.9
O2: C5 137.1, N15 141.5
O3: C6 141.9, C12 134.2
C5: O2 137.1, C6 151.9, O8 118.9
C6: O3 141.9, H4 108.6, C5 151.9, H9 108.7
S7: C1 173.5, H14 133.8
O8: C5 118.9
F10: C12 134.0
C12: O3 134.2, F10 134.0, F13 131.5, F16 133.4
F13: C12 131.5
N15: C1 127.9, O2 141.5
F16: C12 133.4

Double bonds: C1=N15, C5=O8

SMILES: O=C(COC(F)(F)F)O/N=C\S

Atoms in the order of the SMILES: O8, C5, C6, O3, C12, F13, F10, F16, O2, N15, C1, S7

Positions:
C1 22.3 21.1 25.9
H2 198.6 291.2 82.5
O3 -33.7 -170.7 154.5
C4 137.9 210.2 46.2
C5 -104.2 -286.3 141.9
H6 -220.4 -376.3 -18.0
O7 11.6 86.8 -91.8
C8 -159.8 -295.5 18.6
C9 98.8 92.3 114.3
H10 29.6 254.7 -281.4
C11 86.0 291.1 -194.0
H12 -146.1 -148.3 -152.0
O13 145.4 396.7 -195.4
C14 82.9 202.9 -78.5
H15 -105.0 -350.1 228.3
H16 122.7 62.3 214.7
C17 -121.4 -177.0 -51.4
C18 -45.1 -105.3 35.7

Bonds of each atom but hydrogen, with their lengths:
C1: O7 135.2, C9 136.9, C18 143.6
O3: C5 136.0, C18 136.1
C4: H2 107.5, C9 141.7, C14 136.5
C5: O3 136.0, C8 135.6, H15 107.4
O7: C1 135.2, C14 136.9
C8: C5 135.6, H6 107.4, C17 142.9
C9: C1 136.9, C4 141.7, H16 107.5
C11: H10 110.2, O13 121.2, C14 145.4
O13: C11 121.2
C14: C4 136.5, O7 136.9, C11 145.4
C17: C8 142.9, H12 107.5, C18 136.2
C18: C1 143.6, O3 136.1, C17 136.2

Double bond: C11=O13
Aromatic bonds: C1:O7, C1:C9, O3:C5, O3:C18, C4:C9, C4:C14, C5:C8, O7:C14, C8:C17, C17:C18

SMILES: O=Cc1ccc(-c2ccco2)o1

Atoms in the order of the SMILES: O13, C11, C14, C4, C9, C1, C18, C17, C8, C5, O3, O7